A molecule relaxed and distorted, computed positions (pm). Atoms in the order of the SMILES, hydrogens last

C/N=C(\Cc1ccc(Cl)cc1)c1ccncc1

Relaxed:
atom x y z
C1 206.2 132.5 216.4
N2 62.8 138.1 192.9
C3 4.7 39.7 136.2
C4 73.2 -86.8 90.0
C5 105.0 -87.5 -58.0
C6 123.6 30.8 -129.4
C7 154.9 28.4 -264.9
C8 167.7 -93.8 -329.4
Cl9 206.1 -97.6 -498.1
C10 149.3 -213.0 -260.7
C11 118.0 -208.9 -125.6
C12 -141.7 51.7 111.9
C13 -210.7 -36.7 29.2
C14 -347.2 -18.4 9.5
N15 -418.2 79.2 66.1
C16 -351.0 163.4 145.6
C17 -215.2 154.4 171.1
H18 241.0 232.4 241.4
H19 228.4 67.2 301.1
H20 262.4 96.9 129.8
H21 9.5 -172.3 113.0
H22 165.3 -100.7 146.8
H23 112.5 126.2 -79.6
H24 168.7 120.1 -320.1
H25 159.1 -307.3 -312.6
H26 103.0 -301.8 -71.9
H27 -160.4 -117.7 -21.8
H28 -401.8 -85.6 -55.3
H29 -409.7 242.2 191.1
H30 -165.4 225.4 235.5

1192 zJ higher:
atom x y z
C1 204.0 138.7 220.3
N2 64.6 136.8 187.5
C3 -4.1 29.2 138.0
C4 69.3 -93.1 93.9
C5 111.8 -82.4 -47.6
C6 122.1 36.6 -123.8
C7 141.2 20.1 -252.5
C8 167.5 -98.8 -319.5
Cl9 200.2 -95.0 -496.6
C10 144.2 -204.9 -251.5
C11 116.5 -209.8 -134.4
C12 -138.2 51.5 118.4
C13 -204.9 -38.1 17.5
C14 -345.5 -19.9 23.5
N15 -413.2 70.7 66.9
C16 -364.2 160.4 146.8
C17 -214.9 156.4 174.0
H18 236.6 229.5 226.3
H19 215.9 68.3 307.0
H20 254.9 93.2 145.9
H21 13.3 -170.1 105.7
H22 158.6 -96.6 158.0
H23 112.4 114.7 -85.6
H24 173.5 126.2 -308.1
H25 157.2 -302.4 -314.0
H26 106.7 -303.8 -78.6
H27 -153.2 -116.3 -31.7
H28 -401.3 -91.9 -57.4
H29 -408.9 239.6 181.1
H30 -164.5 236.3 231.4